**Bonds broken and formed (calculated, gas phase, 298.15 K, bond dissociation enthalpies in kcal/mol, machine-learned potential, ±0.5 kcal/mol)**

C=CN(C)CC(C)(C)C + N -> C=CN + CNCC(C)(C)C; broken C-N in C=CN(C)CC(C)(C)C 94.0, N-H in N 107.2; formed C-N in C=CN 102.1, N-H in CNCC(C)(C)C 92.9; ΔH 201.2 - 195.0 = 6.2 kcal/mol